**Conformers, computed (gas phase, atoms numbered as in the SMILES, hydrogens last, machine-learned potential, ±0.4 kJ/mol)**

COc1cccc(/C=C/CSC)c1:

conformer	shape	energy above the lowest (kJ/mol)
1	C1-O2-C3-C4 180°; C6-C7-C8-C9 176°; C8-C9-C10-S11 -113°; C9-C10-S11-C12 66°	0.0
2	C1-O2-C3-C4 -180°; C6-C7-C8-C9 168°; C8-C9-C10-S11 -112°; C9-C10-S11-C12 67°	0.1
3	C1-O2-C3-C4 -1°; C6-C7-C8-C9 4°; C8-C9-C10-S11 112°; C9-C10-S11-C12 -66°	0.7
4	C1-O2-C3-C4 -179°; C6-C7-C8-C9 -11°; C8-C9-C10-S11 -112°; C9-C10-S11-C12 66°	1.5

COc1cccc(/C=C\CSC)c1:

conformer	shape	energy above the lowest (kJ/mol)
1	C1-O2-C3-C4 -179°; C6-C7-C8-C9 -142°; C8-C9-C10-S11 -102°; C9-C10-S11-C12 -176°	0.0
2	C1-O2-C3-C4 180°; C6-C7-C8-C9 -51°; C8-C9-C10-S11 -110°; C9-C10-S11-C12 67°	1.7
3	C1-O2-C3-C4 -1°; C6-C7-C8-C9 131°; C8-C9-C10-S11 -110°; C9-C10-S11-C12 67°	1.8
4	C1-O2-C3-C4 -180°; C6-C7-C8-C9 -131°; C8-C9-C10-S11 111°; C9-C10-S11-C12 -67°	1.8
5	C1-O2-C3-C4 3°; C6-C7-C8-C9 -51°; C8-C9-C10-S11 -110°; C9-C10-S11-C12 67°	2.1

COc1cccc(/C=C\C[N+](=O)[O-])c1:

conformer	shape	energy above the lowest (kJ/mol)
1	C1-O2-C3-C4 -179°; C6-C7-C8-C9 -139°; C8-C9-C10-N11 -111°; C9-C10-N11-O12 -74°	0.0
2	C1-O2-C3-C4 0°; C6-C7-C8-C9 44°; C8-C9-C10-N11 -113°; C9-C10-N11-O12 98°	5.0
3	C1-O2-C3-C4 -180°; C6-C7-C8-C9 -43°; C8-C9-C10-N11 113°; C9-C10-N11-O12 80°	5.0
4	C1-O2-C3-C4 0°; C6-C7-C8-C9 -138°; C8-C9-C10-N11 -113°; C9-C10-N11-O12 97°	5.9